Geometry and vibrations (computed, gas phase, Å, at the energy minimum)

CS(=O)(=O)[C@H](O)/C=C/CC(=O)O, C6H10O5S:

22
CS(=O)(=O)[C@H](O)/C=C/CC(=O)O
H -0.3252 0.9603 1.5125
O 1.4657 -0.1414 -2.7798
C 1.0077 1.4975 -0.7647
H -3.2506 -2.6613 1.8877
O 3.3816 0.6951 -1.4218
H 2.5216 2.0673 0.2594
O -3.3803 -1.7329 1.6559
H -2.8608 0.7135 1.5478
O 1.5903 1.8951 0.4407
H 2.1865 -0.8539 0.5844
H 0.8586 -1.5349 -0.4014
H -0.9363 0.8050 -1.4812
O -1.1944 -1.9533 1.2198
C -2.1851 -1.2709 1.2444
C -0.9126 0.7649 0.6251
H -2.8391 0.1894 -0.1231
S 2.0328 0.1975 -1.5072
C 1.8817 -1.1724 -0.4083
C -0.3852 1.0086 -0.5712
H 1.0482 2.2795 -1.5323
C -2.2708 0.1717 0.8086
H 2.5656 -1.9244 -0.7954

Harmonic vibrations (cm^-1): 34, 38, 60, 82, 100, 166, 176, 225, 230, 265, 318, 318, 344, 437, 451, 468, 473, 523, 536, 624, 660, 692, 720, 796, 873, 902, 919, 968, 973, 995, 1004, 1111, 1142, 1166, 1178, 1209, 1248, 1289, 1303, 1333, 1348, 1356, 1366, 1412, 1430, 1454, 1462, 1465, 1734, 1811, 3014, 3057, 3066, 3105, 3171, 3176, 3186, 3191, 3770, 3777
Zero-point energy: 441 kJ/mol
Entropy at 298.15 K (vibrations below 60 cm^-1 counted as 60): 481.8 J/(mol K)
Rotational constants (GHz): 1.675, 0.409, 0.377

CS(=O)(=O)[C@H](O)/C=C\CC(=O)O, C6H10O5S:

22
CS(=O)(=O)[C@H](O)/C=C\CC(=O)O
C -1.4355 0.0402 1.4590
C 0.0192 0.0110 1.7985
O -1.1583 -2.1900 0.5671
H 2.4046 -0.7713 -1.3126
C 1.0003 0.6042 1.1183
O 2.0751 2.1062 -0.3270
H -1.6947 0.8491 0.7782
O -3.1760 -1.2197 0.4964
H 2.0528 2.4551 -1.2269
O -0.9565 0.1809 -1.5477
H -2.0434 0.1643 2.3567
H 1.2400 -1.5057 -2.4502
S 0.4463 0.4830 -1.6038
H 0.9377 -1.6212 -0.6869
H 2.0265 0.4821 1.4399
H 0.0108 2.1308 -0.0570
O 0.9670 1.2587 -2.7001
C 1.3597 -1.0172 -1.4858
H 0.2985 -0.5888 2.6545
C -1.8679 -1.2447 0.7953
H -3.3700 -2.0504 0.0446
C 0.8638 1.4435 -0.1106

Harmonic vibrations (cm^-1): 56, 63, 81, 98, 130, 185, 212, 220, 234, 285, 321, 366, 407, 452, 457, 480, 493, 507, 548, 609, 629, 664, 692, 752, 861, 898, 964, 967, 985, 993, 1005, 1104, 1122, 1156, 1171, 1225, 1250, 1277, 1306, 1312, 1352, 1355, 1396, 1414, 1448, 1458, 1467, 1473, 1720, 1808, 3007, 3057, 3062, 3121, 3165, 3173, 3176, 3191, 3757, 3774
Zero-point energy: 442 kJ/mol
Entropy at 298.15 K (vibrations below 60 cm^-1 counted as 60): 468.6 J/(mol K)
Rotational constants (GHz): 1.359, 0.616, 0.520

CS(=O)(=O)[C@H](O)/C=C/F, C4H7FO3S:

16
CS(=O)(=O)[C@H](O)/C=C/F
C -0.8770 -0.7570 1.9633
H -1.6025 1.5131 -0.7981
H -0.1771 -2.0909 0.5072
S 0.5513 0.1320 -1.4079
H -1.3300 0.1747 2.2615
C -0.9318 -0.2454 -0.4372
C 1.6852 0.8245 -0.2487
C -0.6199 -1.1280 0.7177
H -1.5441 -0.7757 -1.1771
H 2.5200 1.1871 -0.8438
H 2.0086 0.0536 0.4428
O 1.0799 -1.1015 -1.9097
O -1.5157 0.9530 -0.0182
H 1.1980 1.6471 0.2671
F -0.5876 -1.5613 2.9925
O 0.1426 1.1747 -2.3114

Harmonic vibrations (cm^-1): 62, 81, 157, 176, 202, 233, 252, 317, 320, 393, 447, 466, 470, 530, 680, 718, 825, 878, 953, 957, 972, 989, 1148, 1167, 1186, 1242, 1267, 1308, 1343, 1352, 1372, 1431, 1456, 1464, 1733, 3010, 3067, 3172, 3187, 3211, 3244, 3779
Zero-point energy: 306 kJ/mol
Entropy at 298.15 K (vibrations below 60 cm^-1 counted as 60): 409.1 J/(mol K)
Rotational constants (GHz): 2.588, 0.844, 0.769